## Cross cut from gold, Au34, calculated

Root-mean-square spreads of the atoms along three axes (Å): as cut 3.2 × 3.2 × 3.1, relaxed 2.8 × 2.5 × 2.0

Energy released: 24.9 eV, error not measured